Geometry (computed, gas phase, Å, at the energy minimum):

50
C16H26F2N2O3S
C -1.2575 -2.1895 0.5624
H -1.4016 0.6721 -0.9402
H 4.0532 2.5935 -0.4848
H -1.1474 -3.2988 2.3876
H -0.5255 -4.1323 0.0463
N -1.2610 2.9551 0.2247
C -1.8252 -2.5735 1.9246
O -0.0647 4.2938 -1.1315
C -2.6012 -4.0158 -0.5133
C 2.0609 0.2192 -1.0754
H -3.8977 -2.4396 1.3750
H -1.2589 2.2183 0.9127
H 3.4180 4.1491 1.2817
H -3.5975 -3.4739 2.7580
C 2.1157 2.6118 -1.4550
C 2.6745 3.8893 0.5296
H -2.5475 -4.8879 -1.1655
C -3.2124 -3.1914 1.7780
H 3.7426 4.0762 -1.3855
H -2.5683 -5.1831 1.2919
H 2.4072 1.9247 1.3345
N 0.0910 -1.6195 0.6626
H 2.7905 0.1607 -0.2676
H -4.1855 -4.8066 0.7226
O -0.8263 0.4903 1.5900
C -0.1407 3.2733 -0.4730
F -0.3906 1.4358 -2.4616
H 1.6623 3.2851 -2.1764
O 1.5757 -0.1078 1.8668
C -3.1826 -4.3961 0.8442
C 1.7810 2.7384 0.9767
H -1.8947 -1.4213 0.1196
H -0.8224 -3.0858 -1.3402
C 0.7564 0.7768 -0.4857
H 2.0806 4.7756 0.3067
C -0.4398 0.5535 -1.4331
C 3.2816 3.3232 -0.7486
H -3.2667 -3.2976 -1.0015
H 1.0815 2.9891 1.7740
F -0.3990 -0.6832 -1.9955
H 3.5526 1.2070 -2.3116
H 0.8196 -2.2341 0.9945
H 1.9499 1.1250 -3.0319
C 1.0586 2.3161 -0.3329
H 1.9289 -0.7778 -1.4891
H -1.8528 -1.6937 2.5664
C 2.4863 1.2701 -2.0967
H -1.9723 3.6634 0.2620
S 0.3875 -0.0857 1.0756
C -1.2161 -3.3914 -0.3719

Structure: NC(=O)[C@]12CCC[C@H]1CC[C@@]2(C(F)F)S(=O)(=O)NC1CCCCC1

24
C8H13NOS
H -1.8442 0.0071 2.0009
C -1.0724 -0.5818 1.5118
C -0.7387 -0.0646 0.1082
C 0.6764 -0.6443 -0.0754
C 0.2843 -0.5185 2.2763
H 1.7094 0.7544 1.2175
S -1.6036 -0.7518 -1.3340
H 1.2655 0.7831 -1.5764
C 1.1076 -0.2914 -1.4809
H 2.0242 -0.7984 -1.7801
H -1.2153 3.1182 -0.9189
H 0.5166 -1.7293 -0.0546
H 0.2764 0.2904 3.0001
H 0.4505 -1.4513 2.8141
H -0.2140 -0.0943 -3.2277
O -0.3446 2.0765 1.1219
C -0.0671 -0.7455 -2.3696
H 0.0779 -1.7626 -2.7265
N -1.1222 2.1207 -0.9932
C 1.3926 -0.2861 1.2147
C -0.7306 1.4736 0.1347
H -1.4230 -1.6096 1.4252
H 2.2653 -0.9153 1.3830
H -1.6709 1.6207 -1.6712

Structure: NC(=O)[C@]12CCC[C@@H]1CCS2

29
C10H17NO
H 0.1701 -0.2194 2.0628
N 1.3159 2.6531 -0.3544
H 0.4455 0.9003 -2.0439
C 1.9398 -0.3378 0.0497
C 0.5672 0.3597 0.0565
H 1.5676 3.5605 -0.0065
C 0.7120 1.8023 0.5272
C -2.3276 -0.2476 -0.3282
H -2.2217 -0.9347 1.7197
C 1.6240 -1.8406 0.1822
H 2.5167 0.0038 0.9112
H 2.3481 -2.3292 0.8314
C -1.5660 0.6751 -1.2734
H 1.8024 2.3020 -1.1568
H -2.3027 -1.2649 -0.7290
H -1.8889 0.7759 1.5052
H -1.6537 1.7088 -0.9254
C 0.1907 -1.9238 0.7534
H 0.1345 -2.5523 1.6410
H -0.4858 -2.3586 0.0171
H 1.6848 -2.3364 -0.7857
H -3.3780 0.0422 -0.2801
H -1.9972 0.6381 -2.2748
C -1.7211 -0.2116 1.0717
H 2.5192 -0.1087 -0.8465
O 0.3309 2.1927 1.6151
H -0.0133 -0.7484 -1.6901
C -0.0948 0.2799 -1.3262
C -0.2188 -0.4803 1.0766

Structure: NC(=O)[C@]12CCCC[C@H]1CCC2